Reaction energies, calculated (gas phase, 298.15 K, ±4 kJ/mol)

{"reaction": "CC(=O)Nc1ccnc(C=Nc2nncs2)c1[N+](=O)[O-] + water (O) -> CC(=O)Nc1ccnc(C=Nc2nncs2)c1 + nitric acid (O[N+](=O)[O-])", "heat_of_reaction_kj_per_mol": 92, "gibbs_energy_of_reaction_kj_per_mol": 84, "log10_k": -14.6}
{"reaction": "acetic acid (CC(=O)O) + Nc1ccnc(C=Nc2nncs2)c1 -> CC(=O)Nc1ccnc(C=Nc2nncs2)c1 + water (O)", "heat_of_reaction_kj_per_mol": 0, "gibbs_energy_of_reaction_kj_per_mol": 7, "log10_k": -1.2}
{"reaction": "CC(=O)Nc1ccnc(C=Nc2nnc([N+](=O)[O-])s2)c1 + water (O) -> CC(=O)Nc1ccnc(C=Nc2nncs2)c1 + nitric acid (O[N+](=O)[O-])", "heat_of_reaction_kj_per_mol": 86, "gibbs_energy_of_reaction_kj_per_mol": 80, "log10_k": -14.1}
{"reaction": "O=C(CCl)Nc1ccnc(C=Nc2nncs2)c1 + hydrogen chloride (Cl) -> CC(=O)Nc1ccnc(C=Nc2nncs2)c1 + chlorine (ClCl)", "heat_of_reaction_kj_per_mol": 110, "gibbs_energy_of_reaction_kj_per_mol": 105, "log10_k": -18.3}
{"reaction": "CC(=O)Nc1ccnc(C=Nc2nncs2)c1Cl + hydrogen chloride (Cl) -> CC(=O)Nc1ccnc(C=Nc2nncs2)c1 + chlorine (ClCl)", "heat_of_reaction_kj_per_mol": 104, "gibbs_energy_of_reaction_kj_per_mol": 100, "log10_k": -17.5}
{"reaction": "CC(=O)Nc1cc(C=Nc2nncs2)ncc1Cl + hydrogen chloride (Cl) -> CC(=O)Nc1ccnc(C=Nc2nncs2)c1 + chlorine (ClCl)", "heat_of_reaction_kj_per_mol": 120, "gibbs_energy_of_reaction_kj_per_mol": 117, "log10_k": -20.5}
{"reaction": "ethane (CC) + O=CNc1ccnc(C=Nc2nncs2)c1 -> CC(=O)Nc1ccnc(C=Nc2nncs2)c1 + methane (C)", "heat_of_reaction_kj_per_mol": -38, "gibbs_energy_of_reaction_kj_per_mol": -37, "log10_k": 6.6}
{"reaction": "CC(=O)Nc1ccnc(CNc2nncs2)c1 -> CC(=O)Nc1ccnc(C=Nc2nncs2)c1 + hydrogen ([H][H])", "heat_of_reaction_kj_per_mol": 103, "gibbs_energy_of_reaction_kj_per_mol": 65, "log10_k": -11.3}